Conformers, calculated (isolated molecules, atoms numbered as in the SMILES, hydrogens last, ±0.1 kcal/mol)

N#CC(N)(N)CCc1ccccc1

conformer: shape | relative energy (kcal/mol)
1: C2-C3-N4-H14 63°; C2-C3-N5-H16 180°; C2-C3-C6-C7 -46°; C3-C6-C7-C8 -61°; C6-C7-C8-C9 -71° | 0.00
2: C2-C3-N4-H14 53°; C2-C3-N5-H16 -54°; C2-C3-C6-C7 57°; C3-C6-C7-C8 -179°; C6-C7-C8-C9 94° | 0.50
3: C2-C3-N4-H14 177°; C2-C3-N5-H16 -58°; C2-C3-C6-C7 63°; C3-C6-C7-C8 -177°; C6-C7-C8-C9 -85° | 0.53
4: C2-C3-N4-H14 -58°; C2-C3-N5-H16 59°; C2-C3-C6-C7 172°; C3-C6-C7-C8 67°; C6-C7-C8-C9 -113° | 1.20
5: C2-C3-N4-H14 -50°; C2-C3-N5-H16 -61°; C2-C3-C6-C7 -174°; C3-C6-C7-C8 -177°; C6-C7-C8-C9 -86° | 1.37

C[Si](C)(C)C(=O)C(=O)CN

1: C1-Si2-C5-O6 -117°; Si2-C5-C7-O8 -1°; C5-C7-C9-N10 -180°; C7-C9-N10-H22 -57° | 0.00
2: C1-Si2-C5-O6 122°; Si2-C5-C7-O8 -3°; C5-C7-C9-N10 -168°; C7-C9-N10-H22 -36° | 0.50
3: C1-Si2-C5-O6 -4°; Si2-C5-C7-O8 2°; C5-C7-C9-N10 66°; C7-C9-N10-H22 -63° | 1.12

Cc1ccc(COC(=O)OCB(O)O)cc1

1: C4-C5-C6-O7 -76°; C5-C6-O7-C8 -82°; C6-O7-C8-O9 -4°; O7-C8-O10-C11 -175°; C8-O10-C11-B12 -73°; hydrogen bond O14-H···O9 1.89 Å | 0.00
2: C4-C5-C6-O7 102°; C5-C6-O7-C8 -81°; C6-O7-C8-O9 -4°; O7-C8-O10-C11 180°; C8-O10-C11-B12 -73° | 1.29
3: C4-C5-C6-O7 -47°; C5-C6-O7-C8 -66°; C6-O7-C8-O9 167°; O7-C8-O10-C11 176°; C8-O10-C11-B12 -78° | 2.10